Conformers, computed (gas phase, atoms numbered as in the SMILES, hydrogens last, ±0.4 kJ/mol):

**N#CCCOC(=O)/C=C/S**

| conformer | shape | relative energy (kJ/mol) |
| --- | --- | --- |
| 1 | C2-C3-C4-O5 -60°; C3-C4-O5-C6 -79°; C4-O5-C6-O7 0°; O5-C6-C8-C9 179°; C8-C9-S10-H17 -1° | 0.0 |
| 2 | C2-C3-C4-O5 -174°; C3-C4-O5-C6 -79°; C4-O5-C6-O7 1°; O5-C6-C8-C9 180°; C8-C9-S10-H17 0° | 0.6 |
| 3 | C2-C3-C4-O5 -60°; C3-C4-O5-C6 -79°; C4-O5-C6-O7 0°; O5-C6-C8-C9 178°; C8-C9-S10-H17 179° | 1.3 |
| 4 | C2-C3-C4-O5 174°; C3-C4-O5-C6 79°; C4-O5-C6-O7 -1°; O5-C6-C8-C9 -180°; C8-C9-S10-H17 -179° | 1.4 |
| 5 | C2-C3-C4-O5 -64°; C3-C4-O5-C6 179°; C4-O5-C6-O7 1°; O5-C6-C8-C9 -179°; C8-C9-S10-H17 0° | 2.4 |

**CNCNCS[C@H]1c2nocc2[C@H](CO)[C@@]1(Cl)S(C)(=O)=O**

| conformer | shape | relative energy (kJ/mol) |
| --- | --- | --- |
| 1 | C1-N2-C3-N4 66°; N2-C3-N4-C5 174°; C3-N4-C5-S6 54°; N4-C5-S6-C7 47°; C5-S6-C7-C8 58° | 0.0 |
| 2 | C1-N2-C3-N4 180°; N2-C3-N4-C5 176°; C3-N4-C5-S6 -83°; N4-C5-S6-C7 -91°; C5-S6-C7-C8 46°; hydrogen bond O15-H···O20 1.97 Å | 8.7 |
| 3 | C1-N2-C3-N4 -179°; N2-C3-N4-C5 -178°; C3-N4-C5-S6 -53°; N4-C5-S6-C7 -54°; C5-S6-C7-C8 171° | 10.0 |
| 4 | C1-N2-C3-N4 180°; N2-C3-N4-C5 -164°; C3-N4-C5-S6 75°; N4-C5-S6-C7 59°; C5-S6-C7-C8 94° | 10.0 |
| 5 | C1-N2-C3-N4 180°; N2-C3-N4-C5 -72°; C3-N4-C5-S6 -172°; N4-C5-S6-C7 97°; C5-S6-C7-C8 -43° | 14.4 |

**CNCNCS[C@H]1c2nocc2[C@@H](CO)[C@]1(Cl)S(C)(=O)=O**

| conformer | shape | relative energy (kJ/mol) |
| --- | --- | --- |
| 1 | C1-N2-C3-N4 -178°; N2-C3-N4-C5 69°; C3-N4-C5-S6 62°; N4-C5-S6-C7 94°; C5-S6-C7-C8 -33°; hydrogen bond N4-H···N9 2.18 Å | 0.0 |
| 2 | C1-N2-C3-N4 59°; N2-C3-N4-C5 165°; C3-N4-C5-S6 166°; N4-C5-S6-C7 51°; C5-S6-C7-C8 -59°; hydrogen bond O15-H···N4 1.90 Å | 8.7 |
| 3 | C1-N2-C3-N4 -59°; N2-C3-N4-C5 -80°; C3-N4-C5-S6 94°; N4-C5-S6-C7 -163°; C5-S6-C7-C8 -33° | 15.0 |
| 4 | C1-N2-C3-N4 75°; N2-C3-N4-C5 55°; C3-N4-C5-S6 158°; N4-C5-S6-C7 -56°; C5-S6-C7-C8 154° | 16.3 |
| 5 | C1-N2-C3-N4 -178°; N2-C3-N4-C5 177°; C3-N4-C5-S6 -179°; N4-C5-S6-C7 -95°; C5-S6-C7-C8 77°; hydrogen bond N4-H···N9 2.22 Å | 18.6 |

**CC/C=C/C=N\S(C)(=O)=O**

| conformer | shape | relative energy (kJ/mol) |
| --- | --- | --- |
| 1 | C1-C2-C3-C4 0°; C3-C4-C5-N6 180°; C5-N6-S7-C8 -180° | 0.0 |
| 2 | C1-C2-C3-C4 118°; C3-C4-C5-N6 180°; C5-N6-S7-C8 179° | 1.3 |

**CC/C=C\C=N/S(C)(=O)=O**

| conformer | shape | relative energy (kJ/mol) |
| --- | --- | --- |
| 1 | C1-C2-C3-C4 117°; C3-C4-C5-N6 -180°; C5-N6-S7-C8 180° | 0.0 |
| 2 | C1-C2-C3-C4 120°; C3-C4-C5-N6 178°; C5-N6-S7-C8 -179° | 0.0 |

**C#C[C@H](SC)n1cc(/C(Br)=N/O)cn1**

| conformer | shape | relative energy (kJ/mol) |
| --- | --- | --- |
| 1 | C2-C3-S4-C5 -57°; C2-C3-N6-C7 34°; C7-C8-C9-Br10 3°; C9-N11-O12-H21 -180° | 0.0 |
| 2 | C2-C3-S4-C5 178°; C2-C3-N6-C7 52°; C7-C8-C9-Br10 -179°; C9-N11-O12-H21 -180° | 0.5 |
| 3 | C2-C3-S4-C5 -57°; C2-C3-N6-C7 33°; C7-C8-C9-Br10 -176°; C9-N11-O12-H21 -180° | 2.8 |
| 4 | C2-C3-S4-C5 -49°; C2-C3-N6-C7 -134°; C7-C8-C9-Br10 -2°; C9-N11-O12-H21 -180° | 4.7 |
| 5 | C2-C3-S4-C5 178°; C2-C3-N6-C7 51°; C7-C8-C9-Br10 -178°; C9-N11-O12-H21 0° | 6.1 |